Computed geometry of CC(C)(C)CSC(=O)C[SiH3], C7H16OSSi (isolated molecules, Å, at the energy minimum)

Rotational constants (GHz): 1.704, 0.507, 0.487

26
CC(C)(C)CSC(=O)C[SiH3]
C -0.047 -1.029 -1.188
H 4.716 1.379 1.627
S -0.252 0.824 1.481
H -1.415 1.272 -0.509
C -1.499 0.469 0.224
C -2.524 -0.989 -1.466
H -1.471 -2.992 0.079
H -2.475 -1.952 1.094
H -2.462 0.552 0.729
O 0.683 2.169 -0.598
H 2.367 3.220 1.108
H 0.789 -0.983 -0.490
C -1.380 -0.900 -0.456
H 3.175 -0.325 0.903
H 1.958 2.055 2.387
H 0.077 -0.232 -1.921
H -0.720 -1.976 1.311
C 0.875 1.831 0.545
H 0.002 -1.989 -1.705
H -3.492 -0.902 -0.969
H -2.497 -1.945 -1.989
H -2.449 -0.193 -2.209
H 3.891 1.383 -0.638
C -1.520 -2.020 0.570
Si 3.554 1.094 0.765
C 2.114 2.180 1.315